Heats of reaction (calculated, gas phase, 298.15 K, machine-learned potential, ±0.02 eV):

reaction: heat of reaction (eV); Gibbs energy of reaction (eV); log10 K
CC=CC(=O)COC + Br → CCC(Br)C(=O)COC: -0.601; -0.116; 2.0
CC=CC(=O)COC + Cl → COCC(=O)CC(C)Cl: -0.619; -0.150; 2.5
CC=CC(=O)COC + BrBr → COCC(=O)C(Br)C(C)Br: -1.080; -0.556; 9.4
CC=CC(=O)COC + O → COCC(=O)CC(C)O: -0.503; 0.002; -0.0
CC=CC(=O)COC + C → CC=CC + COCC=O: 0.470; 0.382; -6.5
CC=CC(=O)COC + C#N → CC=CC(O)(C#N)COC: -0.480; 0.013; -0.2
CC=CC(=O)COC + Br → COCC(=O)CC(C)Br: -0.698; -0.227; 3.8
CC=CC(=O)COC + C=CC=C → COCC(=O)C1CC=CCC1C: -1.601; -0.929; 15.7